# Geometry and vibrations, calculated (gas phase, Å, at the energy minimum)

## CSCNC(=O)c1cccc(NC(C)=O)c1, C11H14N2O2S

30
CSCNC(=O)c1cccc(NC(C)=O)c1 C11H14N2O2S
H 3.6146 2.9773 -1.6208
N -0.3089 1.6215 -1.7509
C -0.2373 -0.7391 -1.1966
H -0.7488 -2.3071 2.9420
N -0.6888 -1.4488 2.4237
H 0.2776 2.4561 -3.5224
C -0.9889 -0.5126 4.6333
H -0.7067 -4.0884 -1.2602
C 0.0374 0.3727 -2.1642
C -0.5871 -1.5921 1.0290
H -0.8188 3.4724 -2.5634
C 2.7011 2.5186 -1.9902
C 0.0277 2.7903 -2.5193
C -0.6035 -3.0881 -0.8649
H -0.5767 -1.4596 4.9757
H -2.0547 -0.4943 4.8578
H -0.5157 0.3068 5.1643
H 2.4789 1.6382 -1.3912
H -0.2559 -2.1616 -2.7861
O -0.7830 0.8193 2.6610
O 0.5236 0.1524 -3.2622
H 2.8296 2.2296 -3.0303
C -0.3590 -2.0224 -1.7205
C -0.7193 -2.8774 0.5014
H -0.9115 -3.7117 1.1645
H -0.6666 1.7497 -0.8211
C -0.8032 -0.2927 3.1514
S 1.3959 3.7486 -1.8263
C -0.3406 -0.5172 0.1761
H -0.2114 0.4596 0.6103

Frequencies (harmonic, cm-1): 20, 30, 36, 43, 67, 72, 80, 108, 149, 171, 214, 236, 259, 300, 319, 336, 359, 398, 444, 502, 511, 522, 540, 567, 622, 668, 683, 699, 712, 755, 765, 795, 818, 905, 919, 924, 960, 972, 978, 998, 1014, 1022, 1042, 1058, 1065, 1115, 1155, 1185, 1247, 1264, 1273, 1300, 1321, 1338, 1358, 1366, 1405, 1460, 1464, 1473, 1479, 1488, 1499, 1510, 1549, 1580, 1644, 1656, 1729, 1759, 3049, 3055, 3080, 3131, 3139, 3149, 3152, 3166, 3169, 3199, 3221, 3244, 3638, 3645
Zero-point energy: 630 kJ/mol
Entropy at 298.15 K (vibrations below 60 cm^-1 counted as 60): 560.4 J/(mol K)
Rotational constants (GHz): 0.636, 0.271, 0.203

## CSc1cccc(C(=O)NCC(=O)O)c1, C10H11NO3S

26
CSc1cccc(C(=O)NCC(=O)O)c1 C10H11NO3S
H 5.0264 1.5894 -1.8865
H 1.2013 -3.4477 1.2167
C 4.0666 1.2981 -1.4672
O -4.4033 -0.8386 0.2653
C 1.3127 -2.4556 0.8031
C -3.0723 1.1607 0.3567
C 2.5269 -2.0741 0.2577
H 3.8271 1.9532 -0.6333
H 1.7008 1.1104 -0.6119
H -6.1940 0.5836 0.2217
H -3.1142 1.8329 1.2146
C 0.2393 -1.5687 0.8290
C 0.3974 -0.2910 0.3021
C 1.6237 0.1029 -0.2338
H -0.6920 -1.8746 1.2844
C -0.6978 0.7276 0.2835
C -4.3440 0.3634 0.2955
H -3.0067 1.7957 -0.5292
H 3.3556 -2.7694 0.2377
S 4.2751 -0.4001 -0.9236
O -5.4211 1.1599 0.2719
C 2.6932 -0.7851 -0.2648
O -0.4762 1.9196 0.1348
H 3.3034 1.3746 -2.2378
H -2.1680 -0.7243 0.3715
N -1.9599 0.2571 0.4417

Frequencies (harmonic, cm-1): 16, 46, 53, 61, 68, 114, 141, 172, 196, 239, 253, 259, 300, 357, 409, 428, 442, 491, 512, 524, 568, 634, 654, 668, 693, 737, 752, 762, 816, 873, 910, 926, 959, 976, 992, 993, 1013, 1025, 1113, 1118, 1127, 1182, 1193, 1209, 1246, 1274, 1303, 1334, 1346, 1362, 1436, 1456, 1477, 1493, 1496, 1508, 1553, 1623, 1639, 1726, 1818, 3049, 3054, 3088, 3141, 3151, 3180, 3190, 3206, 3226, 3630, 3773
Zero-point energy: 525 kJ/mol
Entropy at 298.15 K (vibrations below 60 cm^-1 counted as 60): 521.1 J/(mol K)
Rotational constants (GHz): 1.364, 0.209, 0.186

## CSc1cccc(C(=O)NCC(C)=O)c1, C11H13NO2S

28
CSc1cccc(C(=O)NCC(C)=O)c1 C11H13NO2S
H -0.0353 -1.0214 -2.1262
O 0.0216 1.5276 0.9300
C -1.8372 -2.0591 -1.6167
C -3.9339 -0.4942 2.8527
H 1.5970 -0.2386 -1.1523
C -0.8443 -0.3602 -0.2367
C 3.6981 0.9992 -1.0253
H 4.7465 2.8011 -1.4390
H -1.8733 0.1449 1.5467
C 2.4547 1.4510 -0.2943
H 2.6627 1.4732 0.7798
C -2.8707 -2.2026 -0.7061
C -1.8896 -0.4938 0.6774
H 5.7803 1.3666 -1.2828
N 1.3673 0.5682 -0.5964
H -3.9302 0.5255 2.4755
H 5.0701 2.1455 0.1581
C -2.9051 -1.4166 0.4526
S -4.2616 -1.6726 1.5391
H -4.7514 -0.6101 3.5598
H 2.2249 2.4820 -0.5755
H -3.6604 -2.9189 -0.8898
C -0.8173 -1.1387 -1.3895
O 3.6980 -0.0150 -1.6888
H -2.9946 -0.7135 3.3545
C 0.2035 0.6575 0.0905
H -1.8286 -2.6629 -2.5128
C 4.9089 1.8760 -0.8847

Frequencies (harmonic, cm-1): 15, 40, 50, 58, 66, 81, 122, 141, 173, 200, 232, 253, 259, 300, 357, 404, 417, 430, 462, 490, 530, 555, 615, 666, 693, 732, 752, 758, 815, 834, 864, 909, 926, 938, 976, 983, 992, 994, 1013, 1091, 1114, 1122, 1130, 1191, 1197, 1218, 1250, 1282, 1305, 1345, 1362, 1386, 1409, 1450, 1473, 1477, 1486, 1492, 1493, 1508, 1547, 1623, 1638, 1721, 1777, 3027, 3049, 3049, 3058, 3121, 3141, 3151, 3168, 3180, 3190, 3206, 3227, 3620
Zero-point energy: 582 kJ/mol
Entropy at 298.15 K (vibrations below 60 cm^-1 counted as 60): 537.7 J/(mol K)
Rotational constants (GHz): 1.372, 0.211, 0.186

## CSc1cccc(C(=O)NCC2CC2)c1, C12H15NOS

30
CSc1cccc(C(=O)NCC2CC2)c1 C12H15NOS
C -1.6812 -1.7865 2.1843
C 1.9413 2.0590 -3.6481
H 2.9640 1.7280 -3.5420
H -2.0788 1.1384 3.8551
H 1.7598 2.7137 -4.4863
O 1.4198 -0.5859 -0.3331
H 2.6067 1.3049 -1.1741
N 0.9382 1.6060 -0.0257
C 0.7709 0.2830 0.2299
C 1.8394 2.0694 -1.0662
H 2.3186 2.9862 -0.7208
C -0.7213 -1.3781 1.2648
H -1.6029 -3.8701 0.0164
C -2.1760 -0.8627 3.1135
H 0.2517 2.2446 0.3318
H 0.4404 3.1026 -2.4100
H -0.2996 -2.0518 0.5348
C 1.1575 2.2918 -2.3880
H -1.7385 -5.3093 1.0412
H 1.1482 0.1363 -2.8597
C -1.7047 0.4394 3.1208
C -1.3982 -4.2775 1.0036
C 0.8534 1.0996 -3.2478
H -0.3313 -4.2451 1.2108
C -0.2595 -0.0615 1.2640
S -2.3316 -3.4161 2.2727
C -0.7440 0.8484 2.1990
H -0.3619 1.8585 2.2467
H -2.9202 -1.1754 3.8340
H -0.0602 1.1102 -3.8217

Frequencies (harmonic, cm-1): 24, 32, 51, 64, 77, 115, 149, 178, 196, 251, 256, 283, 310, 352, 367, 411, 430, 455, 478, 509, 573, 665, 693, 728, 750, 756, 784, 804, 815, 848, 855, 908, 925, 942, 960, 976, 990, 992, 1013, 1023, 1054, 1067, 1084, 1114, 1124, 1135, 1178, 1192, 1195, 1205, 1230, 1282, 1302, 1328, 1344, 1362, 1373, 1435, 1449, 1476, 1477, 1482, 1493, 1507, 1520, 1560, 1622, 1637, 1726, 3048, 3054, 3118, 3141, 3145, 3150, 3150, 3155, 3178, 3187, 3204, 3224, 3232, 3248, 3654
Zero-point energy: 651 kJ/mol
Entropy at 298.15 K (vibrations below 60 cm^-1 counted as 60): 520.4 J/(mol K)
Rotational constants (GHz): 1.072, 0.243, 0.210